Bond lengths and angles, computed (isolated molecules, atoms numbered as in the SMILES, hydrogens last)

CS(=O)(=O)[C@@H]1CS[C@@H](O)[C@H]1S(N)(=O)=O

bond,length (Å)
C1-S2,1.760
S2=O3,1.433
S2=O4,1.437
S2-C5,1.792
C5-C6,1.528
C6-S7,1.829
S7-C8,1.817
C8-O9,1.414
C8-C10,1.523
C10-S11,1.806
S11-N12,1.614
S11=O13,1.427
S11=O14,1.424
C10-C5,1.533
C1-H15,1.086
C1-H16,1.087
C1-H17,1.088
C5-H18,1.092
C6-H19,1.084
C6-H20,1.089
C8-H21,1.088
O9-H22,0.960
C10-H23,1.092
N12-H24,1.015
N12-H25,1.011

angle,value (degrees)
C1-S2-O3,108.6
C1-S2-O4,108.8
C1-S2-C5,106.4
O3-S2-O4,119.3
O3-S2-C5,106.2
O4-S2-C5,106.8
S2-C5-C6,111.9
S2-C5-C10,119.7
C6-C5-C10,105.6
C5-C6-S7,105.8
C6-S7-C8,93.7
S7-C8-O9,113.3
S7-C8-C10,104.0
O9-C8-C10,107.1

CS(=O)(=O)[C@@H]1CS[C@H](O)[C@@H]1S(N)(=O)=O

bond,length (Å)
C1-S2,1.765
S2=O3,1.435
S2=O4,1.440
S2-C5,1.799
C5-C6,1.535
C6-S7,1.826
S7-C8,1.825
C8-O9,1.399
C8-C10,1.530
C10-S11,1.803
S11-N12,1.613
S11=O13,1.426
S11=O14,1.426
C10-C5,1.535
C1-H15,1.085
C1-H16,1.088
C1-H17,1.086
C5-H18,1.091
C6-H19,1.088
C6-H20,1.087
C8-H21,1.086
O9-H22,0.969
C10-H23,1.095
N12-H24,1.012
N12-H25,1.013

angle,value (degrees)
C1-S2-O3,106.7
C1-S2-O4,108.1
C1-S2-C5,103.3
O3-S2-O4,119.1
O3-S2-C5,109.3
O4-S2-C5,109.2
S2-C5-C6,110.7
S2-C5-C10,117.0
C6-C5-C10,103.9
C5-C6-S7,108.2
C6-S7-C8,95.2
S7-C8-O9,113.7
S7-C8-C10,103.3
O9-C8-C10,115.1

CS(=O)(=O)[C@@H]1CS[C@H](O)[C@H]1S(N)(=O)=O

bond,length (Å)
C1-S2,1.764
S2=O3,1.442
S2=O4,1.431
S2-C5,1.791
C5-C6,1.544
C6-S7,1.816
S7-C8,1.818
C8-O9,1.391
C8-C10,1.536
C10-S11,1.793
S11-N12,1.639
S11=O13,1.431
S11=O14,1.426
C10-C5,1.531
C1-H15,1.088
C1-H16,1.085
C1-H17,1.087
C5-H18,1.089
C6-H19,1.088
C6-H20,1.086
C8-H21,1.087
O9-H22,0.968
C10-H23,1.092
N12-H24,1.011
N12-H25,1.011

angle,value (degrees)
C1-S2-O3,108.5
C1-S2-O4,108.3
C1-S2-C5,104.7
O3-S2-O4,119.3
O3-S2-C5,107.9
O4-S2-C5,107.2
S2-C5-C6,107.9
S2-C5-C10,112.6
C6-C5-C10,110.0
C5-C6-S7,108.3
C6-S7-C8,94.0
S7-C8-O9,115.7
S7-C8-C10,104.3
O9-C8-C10,112.2

FC(F)(F)O[C@@]12CCCC[C@@H]1CCC2

bond,length (Å)
F1-C2,1.342
C2-F3,1.327
C2-F4,1.339
C2-O5,1.331
O5-C6,1.459
C6-C7,1.525
C7-C8,1.525
C8-C9,1.525
C9-C10,1.526
C10-C11,1.524
C11-C12,1.531
C12-C13,1.548
C13-C14,1.541
C11-C6,1.531
C14-C6,1.528
C7-H15,1.090
C7-H16,1.094
C8-H17,1.091
C8-H18,1.091
C9-H19,1.091
C9-H20,1.093
C10-H21,1.093
C10-H22,1.092
C11-H23,1.093
C12-H24,1.090
C12-H25,1.088
C13-H26,1.088
C13-H27,1.089
C14-H28,1.090
C14-H29,1.088

angle,value (degrees)
F1-C2-F3,107.0
F1-C2-F4,106.2
F1-C2-O5,113.3
F3-C2-F4,108.0
F3-C2-O5,108.3
F4-C2-O5,113.7
C2-O5-C6,121.0
O5-C6-C7,112.1
O5-C6-C11,104.4
O5-C6-C14,112.6
C7-C6-C11,111.6
C7-C6-C14,112.6
C11-C6-C14,102.9
C6-C7-C8,113.0